Conformers (computed, gas phase, atoms numbered as in the SMILES, hydrogens last, ±0.004 eV)

COC(=O)c1cc(C2CC2)n[nH]1

conformer: shape | ΔE (eV)
1: C1-O2-C3-O4 0°; O2-C3-C5-C6 0°; C6-C7-C8-C9 145° | 0.000
2: C1-O2-C3-O4 0°; O2-C3-C5-C6 0°; C6-C7-C8-C9 34° | 0.016
3: C1-O2-C3-O4 0°; O2-C3-C5-C6 -180°; C6-C7-C8-C9 -144° | 0.038
4: C1-O2-C3-O4 0°; O2-C3-C5-C6 180°; C6-C7-C8-C9 -34° | 0.051

CC(=O)[C@H]1C[C@H](C#N)N[C@@H]1/C=N\O

1: C1-C2-C4-C5 97°; N9-C10-C11-N12 176°; C11-N12-O13-H24 -177° | 0.000
2: C1-C2-C4-C5 173°; N9-C10-C11-N12 126°; C11-N12-O13-H24 -177° | 0.036
3: C1-C2-C4-C5 146°; N9-C10-C11-N12 148°; C11-N12-O13-H24 -175° | 0.045
4: C1-C2-C4-C5 105°; N9-C10-C11-N12 175°; C11-N12-O13-H24 -176° | 0.063
5: C1-C2-C4-C5 -168°; N9-C10-C11-N12 64°; C11-N12-O13-H24 -180° | 0.082

OCc1ccnnc1

1: H9-O1-C2-C3 -180°; O1-C2-C3-C4 1° | 0.000
2: H9-O1-C2-C3 -70°; O1-C2-C3-C4 -23° | 0.002
3: H9-O1-C2-C3 -179°; O1-C2-C3-C4 175° | 0.037

14
OCc1ccnnc1 conformer 1, 0.000 eV
O 0.88 -2.05 -0.76
C -0.17 -1.62 0.07
C -0.16 -0.12 0.13
C 0.75 0.66 -0.56
C 0.63 2.04 -0.42
N -0.29 2.64 0.33
N -1.17 1.89 1.00
C -1.10 0.57 0.90
H 0.87 -3.01 -0.80
H -1.14 -1.95 -0.32
H -0.07 -2.01 1.08
H 1.51 0.21 -1.18
H 1.31 2.71 -0.93
H -1.85 0.03 1.46

14
OCc1ccnnc1 conformer 2, 0.002 eV
O -0.28 -0.16 2.46
C 0.76 -0.01 1.52
C 0.27 0.02 0.10
C -0.93 -0.54 -0.30
C -1.25 -0.47 -1.65
N -0.48 0.09 -2.57
N 0.68 0.64 -2.20
C 1.04 0.60 -0.92
H -0.80 0.64 2.47
H 1.35 0.88 1.72
H 1.41 -0.87 1.66
H -1.59 -1.01 0.42
H -2.17 -0.89 -2.03
H 1.98 1.07 -0.70

14
OCc1ccnnc1 conformer 3, 0.037 eV
O 2.39 -0.63 0.13
C 1.10 -1.17 -0.07
C 0.09 -0.07 0.00
C -1.25 -0.31 -0.26
C -2.12 0.77 -0.16
N -1.75 2.00 0.18
N -0.46 2.23 0.43
C 0.42 1.24 0.35
H 3.03 -1.34 0.07
H 1.03 -1.66 -1.05
H 0.87 -1.92 0.70
H -1.61 -1.29 -0.54
H -3.18 0.65 -0.35
H 1.44 1.51 0.57

C#Cc1cc(C(=O)OC)cc(S(C)(=O)=O)c1

1: C4-C5-C6-O7 1°; C5-C6-O8-C9 -179°; C10-C11-S12-C13 -91° | 0.000
2: C4-C5-C6-O7 -178°; C5-C6-O8-C9 -180°; C10-C11-S12-C13 -84° | 0.010